Computed geometry (gas phase, Å, at the energy minimum)

21
C10H9NO
C 0.800 1.405 2.327
C 1.106 -2.151 -0.373
O -1.643 2.764 0.185
N 1.908 1.365 2.652
H -1.913 -2.326 -1.897
H 1.900 -2.783 -0.001
H 1.284 1.850 -0.263
H -1.176 2.094 2.536
H -0.999 0.465 1.869
H -1.717 0.127 -1.696
C 0.282 1.562 -0.584
C -0.583 1.474 1.868
C 0.203 0.061 -0.735
C -1.036 -1.893 -1.437
C -0.926 -0.513 -1.324
C -0.720 2.033 0.446
H -0.105 -3.789 -1.047
C -0.020 -2.715 -0.960
H 0.048 2.070 -1.517
C 1.216 -0.768 -0.259
H 2.090 -0.331 0.207
SMILES: N#CCC(=O)Cc1ccccc1

32
C12H18O2
C 0.456 -0.327 1.973
H 0.273 -0.795 2.927
C 1.539 0.553 1.864
O -1.430 -1.449 0.970
O 2.803 2.037 0.406
H 4.394 3.025 1.123
H -2.496 1.252 -1.045
C 1.784 1.162 0.650
C -1.015 -0.240 -1.579
H 3.104 2.777 2.320
H -3.076 0.020 -2.170
H -2.883 -0.369 -0.456
C -2.458 0.189 -1.286
H -2.537 -2.704 2.071
C -0.546 0.550 -2.802
H 2.155 0.735 2.731
C 0.951 0.892 -0.440
H -0.580 1.625 -2.628
C -0.366 -0.592 0.890
H -1.210 0.326 -3.637
C 3.655 2.323 1.494
H -1.876 -1.337 2.994
H -1.586 -1.900 -2.837
H -1.340 -2.355 -1.147
H 0.051 -2.029 -2.188
C -1.666 -2.072 2.215
C -0.970 -1.728 -1.953
H 0.467 0.276 -3.099
H 4.158 1.421 1.850
H 1.189 1.394 -1.365
H -0.817 -2.687 2.518
C -0.128 0.026 -0.362
SMILES: COc1ccc(OC)c(C(C)(C)C)c1

27
C13H12O2
C 1.849 0.912 2.442
C -0.791 -1.273 -2.438
C -0.272 0.886 -0.717
C 0.503 1.058 2.364
H -1.409 1.682 1.727
H 2.578 1.527 1.944
H 0.144 -0.064 -3.947
C -0.374 2.005 1.619
H -1.355 -3.312 -2.822
C 2.085 -0.209 3.301
H 0.532 -1.460 4.308
H -1.192 -0.343 0.799
H -0.283 3.016 2.010
O -0.117 0.100 3.112
H -1.922 -2.160 -4.029
C 0.864 -0.659 3.675
C 0.021 2.061 0.151
C 0.105 0.944 -2.061
C -0.153 -0.121 -2.907
H 3.033 -0.621 3.597
C -1.158 -1.328 -1.096
O 0.582 3.044 -0.287
C -0.904 -0.262 -0.240
C -1.089 -2.411 -3.371
H -1.646 -2.215 -0.714
H 0.600 1.835 -2.419
H -0.230 -2.634 -4.002
SMILES: Cc1ccc(C(=O)Cc2ccco2)cc1

28
C9H16O2Si
H -2.697 1.622 1.376
Si -0.755 0.101 1.115
C 0.746 -0.277 2.154
C 1.318 -2.340 -1.342
H -2.153 1.010 2.936
H 2.204 -0.604 -0.581
H -2.119 -1.863 1.728
H 1.388 0.601 2.234
C 1.058 1.027 -2.515
H 0.505 -2.788 -1.898
H -2.618 -1.231 0.162
O 1.486 2.030 -1.582
H -0.386 -0.579 -2.249
H 2.079 -3.002 -0.954
H 1.329 -1.102 1.747
H -1.187 1.266 -0.973
C -1.813 1.377 1.966
C 1.376 -1.025 -1.143
O 0.835 2.777 0.422
H -1.244 2.293 2.123
H -1.152 -2.210 0.295
C -1.751 -1.445 0.790
H 0.365 1.482 -3.225
C 0.707 1.986 -0.469
H 0.434 -0.554 3.162
C 0.368 -0.048 -1.668
H 1.940 0.670 -3.040
C -0.263 0.829 -0.570
SMILES: C=C[C@@H]1COC(=O)[C@@H]1[Si](C)(C)C

34
C12H17N3O2
H 2.219 -3.147 -1.298
H 0.690 -2.886 0.625
C 1.722 -2.550 0.716
N 0.849 1.246 -1.075
H -5.956 1.691 1.222
H 0.487 -1.365 -1.463
C 1.118 -0.076 0.954
N -2.940 1.358 2.373
H 2.287 -3.350 1.196
H 1.327 -1.493 2.566
C 1.780 -1.303 1.592
C 1.624 0.161 -0.481
H -2.294 0.866 -0.891
H 0.898 2.671 -2.595
C -0.385 -0.176 0.932
O -1.044 -1.114 0.582
H 3.347 -2.007 -0.587
H -4.810 1.246 -0.970
C -2.895 1.062 -0.016
H 0.795 2.006 -0.407
H 1.959 -0.906 -2.314
H 2.826 -1.044 1.775
H 2.489 1.970 -2.245
O -0.939 0.996 1.379
H 1.267 1.037 -3.120
C 2.284 -2.260 -0.669
C -4.251 1.269 -0.046
C 1.539 -1.104 -1.328
H 2.689 0.433 -0.392
H 1.362 0.807 1.546
C -4.890 1.519 1.172
N -4.261 1.567 2.337
C 1.415 1.756 -2.317
C -2.306 1.119 1.248
SMILES: CN[C@@H]1CCCC[C@@H]1C(=O)Oc1cccnn1

41
C15H18FN3O3S
H 1.456 -1.262 0.687
C 0.264 1.472 1.127
C -1.265 -2.296 -1.949
C 0.839 -2.160 0.770
H -1.306 -3.781 1.074
H 0.459 0.108 2.622
S -1.361 -0.683 1.560
H 2.143 -3.220 2.069
C 0.157 2.833 -0.678
H -2.564 -2.753 0.395
O -1.528 -1.414 2.786
H -0.308 -4.060 -1.199
H 0.379 -0.988 -1.384
C 1.284 3.543 -0.215
H -1.327 2.682 -2.223
N -0.202 0.431 1.924
H -0.428 4.606 -3.505
H -2.041 -4.260 -1.471
H -0.771 -2.399 -2.913
H 0.456 -3.660 2.292
C -0.460 3.230 -1.885
C -1.521 -3.055 0.295
C 1.851 3.078 0.995
C 1.131 -2.820 2.115
F -2.586 -1.937 -2.219
H 0.193 -1.870 3.505
C -1.279 -3.567 -1.122
O -2.479 -0.041 0.968
H 1.196 -2.843 -0.006
H 2.654 5.172 -0.580
N -0.345 1.772 0.014
C -0.609 -1.811 0.378
H 2.731 3.565 1.404
C 1.176 5.009 -2.119
C 1.789 4.638 -0.950
H -1.224 -0.315 -1.118
O 1.113 -1.931 3.221
C -0.634 -1.225 -1.059
C 0.046 4.298 -2.584
N 1.368 2.067 1.669
H 1.551 5.846 -2.690
SMILES: O=S(=O)(Nc1ncc2ccccc2n1)[C@@]1(CCO)CC[C@@H](F)C1